**Enthalpies of isomers of C10H19BN2O2 (computed, gas phase, 298.15 K, machine-learned potential, ±0.2 kcal/mol)**

isomer                                 relative enthalpy (kcal/mol)
OB(O)N1CC[C@@H]2CNC[C@H]3CCC[C@]321    0.0
OB(O)N1CC[C@@H]2CNC[C@@H]3CCC[C@]231   5.7
OB(O)N1CC[C@@H]2CNC[C@H]3CCC[C@@]321   29.8
OB(O)N1CC[C@@H]2CNC[C@@H]3CCC[C@@]231  6.4